**Vibrations, calculated (isolated molecules, harmonic)**

C=C[C@@H](OC/C=C/OC)c1ccc(OC)cc1, C14H18O3:

Harmonic vibrations (cm^-1): 25, 38, 50, 64, 85, 95, 101, 123, 162, 187, 223, 245, 269, 272, 275, 338, 346, 370, 378, 411, 422, 456, 495, 533, 577, 590, 642, 646, 656, 742, 792, 822, 824, 846, 862, 939, 946, 951, 966, 978, 982, 994, 1018, 1027, 1031, 1081, 1095, 1100, 1126, 1142, 1183, 1185, 1193, 1210, 1213, 1230, 1255, 1281, 1283, 1310, 1315, 1326, 1336, 1349, 1370, 1385, 1405, 1450, 1453, 1476, 1480, 1499, 1503, 1506, 1516, 1518, 1554, 1631, 1664, 1690, 1708, 2967, 2994, 3019, 3020, 3086, 3090, 3094, 3148, 3157, 3157, 3165, 3170, 3184, 3190, 3201, 3206, 3218, 3241
Zero-point energy: 8.004 eV
Entropy at 298.15 K (vibrations below 60 cm^-1 counted as 60): 559.2 J/(mol K)
Rotational constants (GHz): 0.544, 0.391, 0.261

C=C[C@@H](OC/C=C\Oc1ccccc1)B(O)O, C12H15BO4:

Harmonic vibrations (cm^-1): 17, 24, 29, 46, 49, 80, 88, 120, 147, 200, 225, 266, 293, 326, 354, 372, 419, 426, 452, 488, 500, 532, 554, 601, 621, 643, 670, 674, 689, 703, 767, 788, 837, 847, 854, 910, 937, 945, 959, 965, 981, 1000, 1001, 1017, 1018, 1028, 1040, 1052, 1078, 1092, 1100, 1148, 1162, 1172, 1188, 1242, 1256, 1285, 1305, 1322, 1324, 1329, 1354, 1381, 1408, 1436, 1458, 1460, 1492, 1505, 1531, 1640, 1648, 1686, 1716, 2996, 3055, 3111, 3140, 3151, 3169, 3186, 3193, 3198, 3204, 3209, 3215, 3236, 3790, 3858
Zero-point energy: 7.004 eV
Entropy at 298.15 K (vibrations below 60 cm^-1 counted as 60): 554.5 J/(mol K)
Rotational constants (GHz): 1.045, 0.203, 0.183

C=C[C@@H](OC/C=C\Oc1ccccc1)C(F)(F)F, C13H13F3O2:

Harmonic vibrations (cm^-1): 15, 19, 33, 50, 56, 70, 85, 154, 166, 199, 220, 238, 285, 314, 348, 378, 410, 421, 444, 465, 498, 527, 543, 571, 597, 622, 650, 673, 705, 737, 767, 793, 840, 849, 879, 912, 946, 956, 963, 977, 983, 1001, 1015, 1017, 1022, 1038, 1050, 1099, 1114, 1157, 1166, 1173, 1188, 1201, 1213, 1251, 1281, 1302, 1309, 1320, 1325, 1348, 1355, 1377, 1395, 1437, 1467, 1492, 1515, 1530, 1640, 1648, 1698, 1718, 3056, 3075, 3130, 3145, 3168, 3184, 3185, 3193, 3201, 3203, 3209, 3215, 3241
Zero-point energy: 6.474 eV
Entropy at 298.15 K (vibrations below 60 cm^-1 counted as 60): 556.3 J/(mol K)
Rotational constants (GHz): 0.607, 0.262, 0.240

C=C[C@@H](OC/C=C\Oc1ccccc1)C(N)=O, C13H15NO3:

Harmonic vibrations (cm^-1): 24, 39, 50, 57, 71, 93, 110, 146, 167, 212, 228, 238, 266, 296, 343, 360, 407, 420, 462, 498, 540, 545, 576, 593, 618, 631, 652, 677, 707, 755, 772, 783, 847, 852, 926, 928, 941, 950, 957, 987, 990, 1002, 1004, 1019, 1027, 1040, 1051, 1082, 1097, 1101, 1146, 1169, 1173, 1193, 1251, 1278, 1280, 1306, 1316, 1322, 1357, 1371, 1384, 1395, 1439, 1442, 1491, 1509, 1531, 1605, 1641, 1645, 1692, 1715, 1760, 3034, 3056, 3119, 3159, 3169, 3179, 3183, 3188, 3197, 3203, 3207, 3213, 3256, 3605, 3749
Zero-point energy: 7.071 eV
Entropy at 298.15 K (vibrations below 60 cm^-1 counted as 60): 546.7 J/(mol K)
Rotational constants (GHz): 0.810, 0.272, 0.252

C=C[C@@H](OC/C=C/Oc1ccccc1)[C@H]1CO1, C14H16O3:

Harmonic vibrations (cm^-1): 21, 41, 46, 61, 78, 102, 113, 131, 181, 205, 225, 244, 270, 318, 334, 382, 399, 423, 460, 500, 516, 546, 561, 608, 625, 672, 708, 769, 820, 848, 852, 856, 864, 923, 926, 947, 960, 964, 973, 988, 1002, 1007, 1016, 1018, 1046, 1092, 1102, 1106, 1145, 1149, 1158, 1163, 1172, 1182, 1194, 1197, 1267, 1275, 1280, 1293, 1312, 1316, 1328, 1344, 1359, 1368, 1408, 1446, 1466, 1492, 1497, 1532, 1534, 1640, 1648, 1697, 1730, 2989, 3031, 3087, 3113, 3145, 3146, 3168, 3176, 3182, 3185, 3190, 3197, 3206, 3209, 3213, 3240
Zero-point energy: 7.372 eV
Entropy at 298.15 K (vibrations below 60 cm^-1 counted as 60): 543.2 J/(mol K)
Rotational constants (GHz): 1.087, 0.217, 0.187

C=C[C@@H](OC/C=C/P(C)C)C(=C)C, C11H19OP:

Harmonic vibrations (cm^-1): 14, 32, 51, 67, 75, 89, 112, 153, 167, 197, 199, 214, 227, 250, 253, 274, 309, 313, 365, 398, 475, 539, 562, 619, 683, 698, 722, 737, 750, 815, 832, 849, 890, 924, 934, 947, 954, 968, 972, 995, 1014, 1022, 1031, 1037, 1048, 1076, 1146, 1178, 1231, 1272, 1299, 1313, 1317, 1319, 1322, 1330, 1354, 1413, 1427, 1448, 1455, 1466, 1467, 1476, 1481, 1482, 1499, 1510, 1682, 1692, 1705, 2970, 2974, 3002, 3023, 3025, 3037, 3100, 3110, 3111, 3127, 3128, 3129, 3132, 3138, 3145, 3155, 3168, 3227, 3254
Zero-point energy: 7.445 eV
Entropy at 298.15 K (vibrations below 60 cm^-1 counted as 60): 552.5 J/(mol K)
Rotational constants (GHz): 1.197, 0.291, 0.273